## Enthalpies of isomers of C10H9FN2, calculated (gas phase, 298.15 K, from a machine-learned potential, ±0.2 kcal/mol)

isomer,enthalpy above the lowest of these (kcal/mol)
N#CC[C@H]1N[C@@H]1c1ccc(F)cc1,0.4
N#CC[C@H]1N[C@H]1c1ccc(F)cc1,0.0